Bond dissociation enthalpies, computed (isolated molecules, 298.15 K, some bonds left out, machine-learned potential, ±0.5 kcal/mol)

CC(=O)CCN(C=O)CN

bond: radicals formed, bond dissociation enthalpy (kcal/mol)
N-H: CC(=O)CCN(C=O)C[NH] + hydrogen atom ([H]), 101.4
C-H: [CH2]C(=O)CCN(C=O)CN + hydrogen atom ([H]), 96.4
C-N: [CH2]CC(C)=O + NC[N]C=O, 95.1
C-N: CC(=O)CC[N]CN + formyl radical ([CH]=O), 94.7
C-H: CC(=O)CCN([C]=O)CN + hydrogen atom ([H]), 94.2
C-H: CC(=O)C[CH]N(C=O)CN + hydrogen atom ([H]), 93.7
C-H: CC(=O)[CH]CN(C=O)CN + hydrogen atom ([H]), 92.9
C-H: CC(=O)CCN([CH]N)C=O + hydrogen atom ([H]), 91.1
C-N: CC(=O)CC[N]C=O + [CH2]N, 91.0
C-C: methyl radical ([CH3]) + NCN(C=O)CC[C]=O, 85.8
C-C: acetyl radical (C[C]=O) + [CH2]CN(C=O)CN, 85.8
C-N: [CH2]N(C=O)CCC(C)=O + amino radical ([NH2]), 82.7
C-C: [CH2]C(C)=O + [CH2]N(C=O)CN, 78.7

CC(=O)OCOC(=O)C(C)O

O-H: CC(=O)OCOC(=O)C(C)[O] + hydrogen atom ([H]), 110.4
C-H: [CH2]C(O)C(=O)OCOC(C)=O + hydrogen atom ([H]), 102.9
C-H: CC(=O)O[CH]OC(=O)C(C)O + hydrogen atom ([H]), 102.6
C-H: [CH2]C(=O)OCOC(=O)C(C)O + hydrogen atom ([H]), 98.5
C-O: CC(=O)OC[O] + CC(O)[C]=O, 97.6
C-O: acetyl radical (C[C]=O) + CC(O)C(=O)OC[O], 96.7
C-C: methyl radical ([CH3]) + CC(O)C(=O)OCO[C]=O, 95.6
C-O: [CH2]OC(C)=O + CC(O)C([O])=O, 92.3
C-C: CC(=O)OCO[C]=O + C[CH]O, 90.4
C-O: C[CH]C(=O)OCOC(C)=O + hydroxyl radical ([OH]), 90.1
C-O: CC([O])=O + [CH2]OC(=O)C(C)O, 90.1
C-H: C[C](O)C(=O)OCOC(C)=O + hydrogen atom ([H]), 81.6
C-C: CC(=O)OCOC(=O)[CH]O + methyl radical ([CH3]), 77.1

N#Cc1ccc2nc(CN)[nH]c2c1

C-C: [C]#N + NCc1nc2cc[c]cc2[nH]1, 135.3
C-H: N#Cc1[c]c2[nH]c(CN)nc2cc1 + hydrogen atom ([H]), 115.1
C-H: N#Cc1c[c]c2nc(CN)[nH]c2c1 + hydrogen atom ([H]), 115.0
C-H: N#Cc1[c]cc2nc(CN)[nH]c2c1 + hydrogen atom ([H]), 114.7
C-C: N#Cc1ccc2n[c][nH]c2c1 + [CH2]N, 104.7
N-H: N#Cc1ccc2c(c1)[N]C(CN)=N2 + hydrogen atom ([H]), 103.2
N-H: N#Cc1ccc2nc(C[NH])[nH]c2c1 + hydrogen atom ([H]), 100.1
C-H: N#Cc1ccc2nc([CH]N)[nH]c2c1 + hydrogen atom ([H]), 80.1
C-N: [CH2]c1nc2ccc(C#N)cc2[nH]1 + amino radical ([NH2]), 76.4

CSC(CC1CO1)OC(C)=O

C-H: CSC(CC1[CH]O1)OC(C)=O + hydrogen atom ([H]), 103.9
C-H: CSC(C[C]1CO1)OC(C)=O + hydrogen atom ([H]), 101.9
C-H: [CH2]C(=O)OC(CC1CO1)SC + hydrogen atom ([H]), 99.0
C-H: CSC([CH]C1CO1)OC(C)=O + hydrogen atom ([H]), 98.1
C-C: [CH2]C(OC(C)=O)SC + [CH]1CO1, 96.2
C-O: CSC([O])CC1CO1 + acetyl radical (C[C]=O), 95.1
C-H: [CH2]SC(CC1CO1)OC(C)=O + hydrogen atom ([H]), 94.7
C-H: CS[C](CC1CO1)OC(C)=O + hydrogen atom ([H]), 94.4
C-C: CSC(CC1CO1)O[C]=O + methyl radical ([CH3]), 93.8
C-C: CS[CH]OC(C)=O + [CH2]C1CO1, 83.5
C-O: CS[CH]CC1CO1 + CC([O])=O, 82.5
C-S: methyl radical ([CH3]) + CC(=O)OC([S])CC1CO1, 73.8
C-S: C[S] + CC(=O)O[CH]CC1CO1, 72.1

NC(Br)CO

O-H: NC(Br)C[O] + hydrogen atom ([H]), 107.2
N-H: [NH]C(Br)CO + hydrogen atom ([H]), 103.8
C-H: N[C](Br)CO + hydrogen atom ([H]), 96.2
C-N: amino radical ([NH2]) + OC[CH]Br, 92.3
C-C: N[CH]Br + [CH2]O, 87.1
C-Br: N[CH]CO + bromine atom ([Br]), 69.7

C#Cc1ncc(C=C)c(N(C)S(=O)(=O)c2ccccc2C(F)F)n1

C-C: [C]#C + C=Cc1cn[c]nc1N(C)S(=O)(=O)c1ccccc1C(F)F, 134.0
C-H: [C]#Cc1ncc(C=C)c(N(C)S(=O)(=O)c2ccccc2C(F)F)n1 + hydrogen atom ([H]), 134.0
C-C: C#Cc1nc[c]c(N(C)S(=O)(=O)c2ccccc2C(F)F)n1 + vinyl radical ([CH]=C), 115.3
C-H: C#Cc1ncc(C=C)c(N(C)S(=O)(=O)c2ccc[c]c2C(F)F)n1 + hydrogen atom ([H]), 114.0
C-H: C#Cc1ncc(C=C)c(N(C)S(=O)(=O)c2[c]cccc2C(F)F)n1 + hydrogen atom ([H]), 113.9
C-H: C#Cc1ncc(C=C)c(N(C)S(=O)(=O)c2c[c]ccc2C(F)F)n1 + hydrogen atom ([H]), 113.8
C-H: C#Cc1ncc(C=C)c(N(C)S(=O)(=O)c2cc[c]cc2C(F)F)n1 + hydrogen atom ([H]), 113.3
C-H: [CH]=Cc1cnc(C#C)nc1N(C)S(=O)(=O)c1ccccc1C(F)F + hydrogen atom ([H]), 110.9
C-H: C#Cc1n[c]c(C=C)c(N(C)S(=O)(=O)c2ccccc2C(F)F)n1 + hydrogen atom ([H]), 106.5
C-F: C#Cc1ncc(C=C)c(N(C)S(=O)(=O)c2ccccc2[CH]F)n1 + fluorine atom ([F]), 105.2
C-C: C#Cc1ncc(C=C)c(N(C)S(=O)(=O)c2[c]cccc2)n1 + F[CH]F, 104.0
C-H: C#Cc1ncc([C]=C)c(N(C)S(=O)(=O)c2ccccc2C(F)F)n1 + hydrogen atom ([H]), 101.4
C-H: C#Cc1ncc(C=C)c(N(C)S(=O)(=O)c2ccccc2[C](F)F)n1 + hydrogen atom ([H]), 98.5
C-H: C#Cc1ncc(C=C)c(N([CH2])S(=O)(=O)c2ccccc2C(F)F)n1 + hydrogen atom ([H]), 97.3
C-N: C#Cc1n[c]c(C=C)cn1 + C[N]S(=O)(=O)c1ccccc1C(F)F, 95.4
C-S: C#Cc1ncc(C=C)c(N(C)[S](=O)=O)n1 + FC(F)c1[c]cccc1, 83.1
C-N: C#Cc1ncc(C=C)c([N]S(=O)(=O)c2ccccc2C(F)F)n1 + methyl radical ([CH3]), 78.7
N-S: C#Cc1ncc(C=C)c([N]C)n1 + O=[S](=O)c1ccccc1C(F)F, 61.1

O=[N+]([O-])CCCCC[N+](=O)[O-]

C-H: O=[N+]([O-])C[CH]CCC[N+](=O)[O-] + hydrogen atom ([H]), 99.1
C-H: O=[N+]([O-])CC[CH]CC[N+](=O)[O-] + hydrogen atom ([H]), 98.8
C-H: O=[N+]([O-])[CH]CCCC[N+](=O)[O-] + hydrogen atom ([H]), 96.0
C-C: [CH2]C[N+](=O)[O-] + [CH2]CC[N+](=O)[O-], 90.9
C-C: [CH2][N+](=O)[O-] + [CH2]CCC[N+](=O)[O-], 90.5
C-N: O=[N+][O-] + [CH2]CCCC[N+](=O)[O-], 62.3

Nc1ccc(CSCC=O)cc1

C-H: Nc1[c]cc(CSCC=O)cc1 + hydrogen atom ([H]), 113.2
C-H: Nc1c[c]c(CSCC=O)cc1 + hydrogen atom ([H]), 112.8
C-N: amino radical ([NH2]) + O=CCSCc1cc[c]cc1, 104.4
C-C: Nc1cc[c]cc1 + [CH2]SCC=O, 99.1
N-H: [NH]c1ccc(CSCC=O)cc1 + hydrogen atom ([H]), 90.7
C-H: Nc1ccc(CSC[C]=O)cc1 + hydrogen atom ([H]), 89.8
C-H: Nc1ccc([CH]SCC=O)cc1 + hydrogen atom ([H]), 85.5
C-H: Nc1ccc(CS[CH]C=O)cc1 + hydrogen atom ([H]), 84.5
C-C: [CH2]SCc1ccc(N)cc1 + formyl radical ([CH]=O), 77.9
C-S: Nc1ccc(C[S])cc1 + [CH2]C=O, 69.1
C-S: [CH2]c1ccc(N)cc1 + O=CC[S], 64.2